A relaxed molecule, calculated positions (Å). Atoms in no particular order

atom x y z
H1 2.428 -0.727 -3.396
C2 -1.365 -0.339 1.505
H3 -1.774 -1.274 -0.315
C4 -1.114 -0.593 0.210
C5 0.164 -0.344 -1.884
H6 -1.218 1.321 2.829
H7 0.240 1.046 1.884
H8 0.437 -0.907 3.208
H9 -2.206 -0.836 1.974
H10 -0.548 -1.024 -2.347
H11 0.665 0.635 -0.097
H12 2.353 1.243 -2.012
C13 -0.575 0.548 2.411
Si14 1.561 0.351 -2.880
H15 1.058 1.115 -4.040
C16 -0.026 -0.043 -0.585
O17 -0.082 -0.171 3.537

Bonds of each atom but hydrogen, with their lengths:
C2: C4 1.343, H9 1.084, C13 1.494
C4: C2 1.343, H3 1.084, C16 1.455
C5: H10 1.088, Si14 1.851, C16 1.347
C13: C2 1.494, H6 1.089, H7 1.091, O17 1.424
Si14: H1 1.476, C5 1.851, H12 1.475, H15 1.477
C16: C4 1.455, C5 1.347, H11 1.084
O17: H8 0.959, C13 1.424

Double bonds: C2=C4, C5=C16

C2=C4 Z: C13 and C16 on the same side
C16=C5 E: C4 and Si14 on opposite sides

SMILES: OC/C=C\C=C\[SiH3]

Atoms in the order of the SMILES: O17, C13, C2, C4, C16, C5, Si14